# Bonds broken and formed, calculated (isolated molecules, 298.15 K, bond dissociation enthalpies in kcal/mol, ±0.6 kcal/mol)

COc1ccc2c(C(=O)O)c[nH]c2c1 + ammonia (N) → NC(=O)O + COc1ccc2cc[nH]c2c1
Broken: C-C in COc1ccc2c(C(=O)O)c[nH]c2c1 116.9, N-H in ammonia (N) 107.2
Formed: C-N in NC(=O)O 104.0, C-H in COc1ccc2cc[nH]c2c1 119.8
ΔH = 224.1 - 223.8 = 0.3 kcal/mol